Computed proton affinities (isolated molecules, 298.15 K, ±0.5 kcal/mol)

**Fc1cc(C(F)(F)F)[nH]n1**

ion formed,atom,proton affinity (kcal/mol)
Fc1cc(C(F)(F)F)[nH][nH+]1,N,195.6

**Fc1cc(S)[nH]n1**

ion formed,atom,proton affinity (kcal/mol)
Fc1cc(S)[nH][nH+]1,N,205.0
Fc1cc([SH2+])[nH]n1,S,170.5

**Fc1cc[nH]n1**

ion formed,atom,proton affinity (kcal/mol)
Fc1cc[nH][nH+]1,N,204.7

**Fc1ccc(-c2cc(C(F)(F)F)[nH]n2)cc1**

ion formed,atom,proton affinity (kcal/mol)
Fc1ccc(-c2cc(C(F)(F)F)[nH][nH+]2)cc1,N,208.1

**Fc1ccn[nH]1**

ion formed,atom,proton affinity (kcal/mol)
Fc1cc[nH+][nH]1,N,208.4

**N#CCc1cc(-c2ccc([N+](=O)[O-])cc2)[nH]n1**

ion formed,atom,proton affinity (kcal/mol)
N#CCc1cc(-c2ccc([N+](=O)[O-])cc2)[nH][nH+]1,N,208.9
[NH+]#CCc1cc(-c2ccc([N+](=O)[O-])cc2)[nH]n1,N,192.1

**N#CCc1cc(C2CO2)[nH]n1**

ion formed,atom,proton affinity (kcal/mol)
N#CCc1cc(C2CO2)[nH][nH+]1,N,213.0
[NH+]#CCc1cc(C2CO2)[nH]n1,N,192.9

**N#CCc1cc(C=O)[nH]n1**

ion formed,atom,proton affinity (kcal/mol)
N#CCc1cc(C=O)[nH][nH+]1,N,203.0
[NH+]#CCc1cc(C=O)[nH]n1,N,190.2
N#CCc1cc(C=[OH+])[nH]n1,O,190.1